Enthalpies of isomers, calculated (isolated molecules, 298.15 K):

C20H26BrClN2 (±1.4 kJ/mol)

| isomer | relative enthalpy (kJ/mol) |
| --- | --- |
| CC[C@@]1([C@](C)(C#Cc2cnnc3c2CC3)[C@@H](C)CBr)C[C@](C)(Cl)C1 | 3 |
| CC[C@@]1([C@](C)(C#Cc2cnnc3c2CC3)[C@H](C)CBr)C[C@@](C)(Cl)C1 | 1 |
| CC[C@@]1([C@](C)(C#Cc2cnnc3c2CC3)[C@H](C)CBr)C[C@](C)(Cl)C1 | 0 |
| CC[C@@]1([C@](C)(C#Cc2cnnc3c2CC3)[C@@H](C)CBr)C[C@@](C)(Cl)C1 | 0 |

C2H6N2S2 (±1.2 kJ/mol)

| isomer | relative enthalpy (kJ/mol) |
| --- | --- |
| CSNC(N)=S | 0 |
| CNC(=S)NS | 28 |

C13H23N5O3S2 (±4 kJ/mol)

| isomer | relative enthalpy (kJ/mol) |
| --- | --- |
| CNC(=O)N[C@@H]1CC[C@@](SC)([C@](O)(CCO)c2nnsn2)CC1 | 0 |
| NS(=O)(=O)C[C@](O)(C/N=C/C1CCCCCCC1)c1nnsn1 | 121 |

C6H6N2O3 (±2 kJ/mol)

| isomer | relative enthalpy (kJ/mol) |
| --- | --- |
| CC(=O)Oc1ccc(O)nn1 | 0 |
| O=[N+]([O-])c1cc(C2CC2)on1 | 452 |
| CC(=O)Nc1cc(C=O)on1 | 68 |

C6H10O3S (±0.8 kJ/mol)

| isomer | relative enthalpy (kJ/mol) |
| --- | --- |
| COC(=O)CO/C=C\SC | 5 |
| COC(=O)CO/C=C/SC | 0 |

C6H13NS (±1.5 kJ/mol)

| isomer | relative enthalpy (kJ/mol) |
| --- | --- |
| CC(C)(C)CC(N)=S | 0 |
| CSC[C@H](N)C1CC1 | 125 |
| CS[C@H]1CCN(C)C1 | 84 |
| CC(C)[C@H]1NCCS1 | 37 |
| CC(C)(C)[N@]1C[C@H]1S | 147 |